Acidities of COC(O)CCO, calculated (gas phase, 298.15 K, ±1.8 kJ/mol)

{"ion_formed": "COC([O-])CCO", "atom": "O", "deprotonation_enthalpy_kj_per_mol": 1476}